## Conformers of CSc1cccc(/C=C/CCl)c1, calculated (isolated molecules, atoms numbered as in the SMILES, hydrogens last, ±0.1 kcal/mol)

conformer: shape, ΔE (kcal/mol)
1: C1-S2-C3-C4 179°; C6-C7-C8-C9 -177°; C8-C9-C10-Cl11 -116°, 0.00
2: C1-S2-C3-C4 -1°; C6-C7-C8-C9 11°; C8-C9-C10-Cl11 116°, 0.09
3: C1-S2-C3-C4 -1°; C6-C7-C8-C9 -12°; C8-C9-C10-Cl11 117°, 0.14
4: C1-S2-C3-C4 0°; C6-C7-C8-C9 170°; C8-C9-C10-Cl11 117°, 0.25
5: C1-S2-C3-C4 53°; C6-C7-C8-C9 12°; C8-C9-C10-Cl11 116°, 1.13